# Bond dissociation enthalpy by substituent (computed, gas phase, 298.15 K, machine-learned potential, ±0.02 eV)

| substituent | molecule | product | bond dissociation enthalpy (eV) |
| --- | --- | --- | --- |
| chloro | CC(C)C(C=O)CCl | CC(C)[CH]CCl + [CH]=O | 3.442 |
| mercapto | CC(C)C(C=O)CS | CC(C)[CH]CS + [CH]=O | 3.511 |
| H | CC(C)C(C)C=O | C[CH]C(C)C + [CH]=O | 3.547 |
| 4-aminophenyl | CC(C)C(C=O)Cc1ccc(N)cc1 | CC(C)[CH]Cc1ccc(N)cc1 + [CH]=O | 3.558 |
| 2-furyl | CC(C)C(C=O)Cc1ccco1 | CC(C)[CH]Cc1ccco1 + [CH]=O | 3.602 |
| dihydroxyboryl | CC(C)C(C=O)CB(O)O | CC(C)[CH]CB(O)O + [CH]=O | 3.612 |

| substituent | molecule | product | bond dissociation enthalpy (eV) |
| --- | --- | --- | --- |
| H | methoxycarbonylbenzene (COC(=O)c1ccccc1) | COC(=O)c1[c]cccc1 + [H] | 4.929 |
| aminomethyl | COC(=O)c1cccc(CN)c1 | COC(=O)c1[c]ccc(CN)c1 + [H] | 4.936 |
| acetyl | COC(=O)c1cccc(C(C)=O)c1 | COC(=O)c1[c]ccc(C(C)=O)c1 + [H] | 4.938 |
| benzyl | COC(=O)c1cccc(Cc2ccccc2)c1 | COC(=O)c1[c]ccc(Cc2ccccc2)c1 + [H] | 4.939 |
| hydroxymethyl | COC(=O)c1cccc(CO)c1 | COC(=O)c1[c]ccc(CO)c1 + [H] | 4.939 |
| formyl | COC(=O)c1cccc(C=O)c1 | COC(=O)c1[c]ccc(C=O)c1 + [H] | 4.939 |
| isopropyl | COC(=O)c1cccc(C(C)C)c1 | COC(=O)c1[c]ccc(C(C)C)c1 + [H] | 4.940 |
| ethyl | CCc1cccc(C(=O)OC)c1 | CCc1cc[c]c(C(=O)OC)c1 + [H] | 4.940 |
| methoxycarbonyl | COC(=O)c1cccc(C(=O)OC)c1 | COC(=O)c1[c]ccc(C(=O)OC)c1 + [H] | 4.941 |
| methyl | COC(=O)c1cccc(C)c1 | COC(=O)c1[c]ccc(C)c1 + [H] | 4.942 |
| tert-butyl | COC(=O)c1cccc(C(C)(C)C)c1 | COC(=O)c1[c]ccc(C(C)(C)C)c1 + [H] | 4.942 |
| carbamoyl | COC(=O)c1cccc(C(N)=O)c1 | COC(=O)c1[c]ccc(C(N)=O)c1 + [H] | 4.942 |
| vinyl | C=Cc1cccc(C(=O)OC)c1 | C=Cc1cc[c]c(C(=O)OC)c1 + [H] | 4.945 |
| phenyl | COC(=O)c1cccc(-c2ccccc2)c1 | COC(=O)c1[c]ccc(-c2ccccc2)c1 + [H] | 4.945 |
| carboxy | COC(=O)c1cccc(C(=O)O)c1 | COC(=O)c1[c]ccc(C(=O)O)c1 + [H] | 4.945 |
| ethynyl | C#Cc1cccc(C(=O)OC)c1 | C#Cc1cc[c]c(C(=O)OC)c1 + [H] | 4.950 |
| cyclopropyl | COC(=O)c1cccc(C2CC2)c1 | COC(=O)c1[c]ccc(C2CC2)c1 + [H] | 4.955 |
| trifluoromethyl | COC(=O)c1cccc(C(F)(F)F)c1 | COC(=O)c1[c]ccc(C(F)(F)F)c1 + [H] | 4.959 |
| methylthio | COC(=O)c1cccc(SC)c1 | COC(=O)c1[c]ccc(SC)c1 + [H] | 4.960 |
| acetoxy | COC(=O)c1cccc(OC(C)=O)c1 | COC(=O)c1[c]ccc(OC(C)=O)c1 + [H] | 4.960 |
| mercapto | COC(=O)c1cccc(S)c1 | COC(=O)c1[c]ccc(S)c1 + [H] | 4.961 |
| methylsulfonyl | COC(=O)c1cccc(S(C)(=O)=O)c1 | COC(=O)c1[c]ccc(S(C)(=O)=O)c1 + [H] | 4.961 |
| cyano | COC(=O)c1cccc(C#N)c1 | COC(=O)c1[c]ccc(C#N)c1 + [H] | 4.962 |
| acetamido | COC(=O)c1cccc(NC(C)=O)c1 | COC(=O)c1[c]ccc(NC(C)=O)c1 + [H] | 4.963 |
| bromo | COC(=O)c1cccc(Br)c1 | COC(=O)c1[c]ccc(Br)c1 + [H] | 4.964 |
| chloro | COC(=O)c1cccc(Cl)c1 | COC(=O)c1[c]ccc(Cl)c1 + [H] | 4.966 |
| methoxy | COC(=O)c1cccc(OC)c1 | COC(=O)c1[c]ccc(OC)c1 + [H] | 4.971 |
| amino | COC(=O)c1cccc(N)c1 | COC(=O)c1[c]ccc(N)c1 + [H] | 4.972 |
| fluoro | COC(=O)c1cccc(F)c1 | COC(=O)c1[c]ccc(F)c1 + [H] | 4.974 |
| hydroxy | COC(=O)c1cccc(O)c1 | COC(=O)c1[c]ccc(O)c1 + [H] | 4.974 |
| dimethylamino | COC(=O)c1cccc(N(C)C)c1 | COC(=O)c1[c]ccc(N(C)C)c1 + [H] | 4.975 |
| nitro | COC(=O)c1cccc([N+](=O)[O-])c1 | COC(=O)c1[c]ccc([N+](=O)[O-])c1 + [H] | 4.976 |

| substituent | molecule | product | bond dissociation enthalpy (eV) |
| --- | --- | --- | --- |
| aminomethyl | NCCCCCO | NCC[CH]CCO + [H] | 4.147 |
| dimethylphosphino | CP(C)CCCCO | CP(C)C[CH]CCO + [H] | 4.179 |
| 2-oxopropyl | CC(=O)CCCCCO | CC(=O)CC[CH]CCO + [H] | 4.182 |
| hydroxymethyl | OCCCCCO | OCC[CH]CCO + [H] | 4.183 |
| formyl | O=CCCCCO | O=CC[CH]CCO + [H] | 4.196 |
| chloro | OCCCCCl | OCC[CH]CCl + [H] | 4.216 |
| chloromethyl | OCCCCCCl | OCC[CH]CCCl + [H] | 4.228 |
| fluoro | OCCCCF | OCC[CH]CF + [H] | 4.263 |
| acetyl | CC(=O)CCCCO | CC(=O)C[CH]CCO + [H] | 4.266 |
| H | 1-butanol (CCCCO) | C[CH]CCO + [H] | 4.268 |
| cyclopropyl | OCCCCC1CC1 | OCC[CH]CC1CC1 + [H] | 4.269 |
| methyl | CCCCCO | CC[CH]CCO + [H] | 4.275 |
| isopropyl | CC(C)CCCCO | CC(C)C[CH]CCO + [H] | 4.279 |
| ethyl | CCCCCCO | CCC[CH]CCO + [H] | 4.285 |
| carboxy | O=C(O)CCCCO | O=C(O)C[CH]CCO + [H] | 4.286 |
| acetamido | CC(=O)NCCCCO | CC(=O)NC[CH]CCO + [H] | 4.297 |